Tautomers, computed (isolated molecules, 298.15 K, from a machine-learned potential, ±3 kJ/mol):

{"tautomer_a": "O=C(CS)Nc1cccc(C(=O)O)c1", "tautomer_b": "O=C(O)c1cccc(NC(O)C=S)c1", "delta_h_a_to_b_kj_per_mol": 117.6, "delta_g_a_to_b_kj_per_mol": 118.8}
{"tautomer_a": "O=C(CS)Nc1cccc(C(=O)O)c1", "tautomer_b": "O=C(O)c1cccc(N=C(O)CS)c1", "delta_h_a_to_b_kj_per_mol": 51.5, "delta_g_a_to_b_kj_per_mol": 52.6}
{"tautomer_a": "O=C(CS)Nc1cccc(C(=O)O)c1", "tautomer_b": "O=C(O)c1cccc(NC(O)=CS)c1", "delta_h_a_to_b_kj_per_mol": 87.3, "delta_g_a_to_b_kj_per_mol": 88.1}